## Bonds broken and formed (computed, gas phase, 298.15 K, bond dissociation enthalpies in kJ/mol, ±1.9 kJ/mol)

C=CCSC=CO + C -> C=CCSC + C=CO: ΔH 33.6 kJ/mol
  broken: S-C in C=CCSC=CO 381.9, C-H in C 438.0
  formed: S-C in C=CCSC 313.0, C-H in C=CO 473.3